Computed electron affinities of radicals (gas phase, 298.15 K, ±0.5 kcal/mol):

{"radical": "[CH2]C(=O)OC=COC", "anion": "[CH2-]C(=O)OC=COC", "electron_affinity_kcal_per_mol": 46.9}